**Enthalpies of homolysis of CCOC=CC(N)=O, computed (isolated molecules, 298.15 K, from a machine-learned potential, ±1.9 kJ/mol)**

{"bond": "C-C", "radicals_formed": "[CH3] + [CH2]OC=CC(N)=O", "enthalpy_of_homolysis_kj_per_mol": 377.7}
{"bond": "C-O", "radicals_formed": "[CH2]C + NC(=O)C=C[O]", "enthalpy_of_homolysis_kj_per_mol": 272.6}
{"bond": "C-O", "radicals_formed": "CC[O] + [CH]=CC(N)=O", "enthalpy_of_homolysis_kj_per_mol": 431.2}
{"bond": "C-C", "radicals_formed": "[CH]=COCC + N[C]=O", "enthalpy_of_homolysis_kj_per_mol": 433.5}
{"bond": "C-N", "radicals_formed": "CCOC=C[C]=O + [NH2]", "enthalpy_of_homolysis_kj_per_mol": 402.4}
{"bond": "C-H", "radicals_formed": "[CH2]COC=CC(N)=O + [H]", "enthalpy_of_homolysis_kj_per_mol": 430.5}
{"bond": "C-H", "radicals_formed": "C[CH]OC=CC(N)=O + [H]", "enthalpy_of_homolysis_kj_per_mol": 407.3}
{"bond": "C-H", "radicals_formed": "CCO[C]=CC(N)=O + [H]", "enthalpy_of_homolysis_kj_per_mol": 458.1}
{"bond": "C-H", "radicals_formed": "CCOC=[C]C(N)=O + [H]", "enthalpy_of_homolysis_kj_per_mol": 468.0}
{"bond": "N-H", "radicals_formed": "CCOC=CC([NH])=O + [H]", "enthalpy_of_homolysis_kj_per_mol": 461.3}